Computed enthalpies of isomers (isolated molecules, 298.15 K)

C9H14O (±0.009 eV):

isomer,relative enthalpy (eV)
C=CC[C@H]1CCC=C[C@H]1O,0.013
C=CC[C@H]1CCC=C[C@@H]1O,0.000

C7H16N2O2 (±0.02 eV):

isomer,relative enthalpy (eV)
C[C@H](C[C@H]1N[C@@H]1CO)[C@H](N)O,1.378
N[C@H]1COCC[C@]1(N)CCO,0.752
C[C@H](CN)OC(=O)CN(C)C,0.649
CCCNC(=O)OCN(C)C,0.129
CC(C)[C@H](N)C(=O)OCCN,0.128
CC(=O)NC[C@H](CN)CCO,0.000

C10H9Cl2NO2 (±0.03 eV):

isomer,relative enthalpy (eV)
O=C(Cc1ccc(Cl)cc1)O/N=C/CCl,0.220
O=C(CCCl)O/N=C/c1ccc(Cl)cc1,0.000

C11H10FN (±0.01 eV):

isomer,relative enthalpy (eV)
F[C@@H]1C=C[C@@H](c2ccncc2)C=C1,0.005
F[C@@H]1C=C[C@H](c2ccncc2)C=C1,0.000

C15H17N3O2S (±0.013 eV):

isomer,relative enthalpy (eV)
C#C[C@H]1[C@H](S)[C@]2(C(=O)c3cncnn3)[C@H](C)CCC[C@@]12O,0.753
C#C[C@H]1[C@H](S)[C@@]2(C(=O)c3cncnn3)[C@H](C)CCC[C@]12O,0.585
C#C[C@H]1[C@H](S)[C@@]2(C(=O)c3cncnn3)[C@@H](C)CCC[C@]12O,0.498
C#C[C@H]1[C@H](S)[C@@]2(C(=O)c3cncnn3)[C@@H](C)CCC[C@@]12O,0.000

C12H17N3O2 (±0.012 eV):

isomer,relative enthalpy (eV)
CC(=O)C#CN1[C@H](C=O)N[C@@H]2NCCC[C@]21C,0.317
CC(=O)C#CN1[C@H](C=O)N[C@H]2NCCC[C@@]21C,0.236
CC(=O)C#CN1[C@H](C=O)N[C@H]2NCCC[C@]21C,0.003
CC(=O)C#CN1[C@H](C=O)N[C@@H]2NCCC[C@@]21C,0.000

C5H7ClO (±0.007 eV):

isomer,relative enthalpy (eV)
O=C[C@H]1CC[C@H]1Cl,0.024
O=C[C@H]1CC[C@@H]1Cl,0.000

C17H24FPS (±0.013 eV):

isomer,relative enthalpy (eV)
C=C(c1cc(S)cc2c1C[C@H](C(C)C)C[C@@H]2F)P(C)C,0.025
C=C(c1cc(S)cc2c1C[C@H](C(C)C)C[C@H]2F)P(C)C,0.000